## Deprotonation enthalpy by substituent (computed, gas phase, 298.15 K, machine-learned potential, ±1.8 kJ/mol)

| substituent | molecule | product | deprotonation enthalpy (kJ/mol) |
| --- | --- | --- | --- |
| formyl | CCCCCC=O | CCCC[CH-]C=O | 1522.5 |
| carbamoyl | CCCCCC(N)=O | CCCC[CH-]C(N)=O | 1563.8 |
| acetyl | CCCCCC(C)=O | CCCC[CH-]C(C)=O | 1529.7 |
| carboxy | CCCCCC(=O)O | CCCC[CH-]C(=O)O | 1536.9 |
| methoxycarbonyl | CCCCCC(=O)OC | CCCC[CH-]C(=O)OC | 1551.0 |
| nitro | CCCCC[N+](=O)[O-] | CCCC[CH-][N+](=O)[O-] | 1488.9 |
| cyano | CCCCCC#N | CCCC[CH-]C#N | 1566.9 |
| methylsulfonyl | CCCCCS(C)(=O)=O | CCCC[CH-]S(C)(=O)=O | 1542.6 |